Computed bond strengths of O=C(NCS)c1cccc(F)c1 (gas phase, 298.15 K, ±0.5 kcal/mol)

bond,radicals formed,bond dissociation enthalpy (kcal/mol)
C-F,O=C(NCS)c1c[c]ccc1 + [F],126.3
C-H,O=C(NCS)c1cc[c]c(F)c1 + [H],115.5
C-H,O=C(NCS)c1[c]c(F)ccc1 + [H],113.8
C-H,O=C(NCS)c1c[c]cc(F)c1 + [H],113.3
C-H,O=C(NCS)c1[c]ccc(F)c1 + [H],112.1
N-H,O=C([N]CS)c1cccc(F)c1 + [H],106.0
C-C,O=[C]NCS + Fc1c[c]ccc1,102.2
C-N,O=[C]c1cccc(F)c1 + [NH]CS,96.7
C-H,O=C(N[CH]S)c1cccc(F)c1 + [H],92.0
C-N,[NH]C(=O)c1cccc(F)c1 + [CH2]S,89.3
S-H,O=C(NC[S])c1cccc(F)c1 + [H],88.6
C-S,[CH2]NC(=O)c1cccc(F)c1 + [SH],68.8